# Computed enthalpies of homolysis (isolated molecules, 298.15 K, machine-learned potential, ±0.02 eV)

## FC(F)c1ncns1

bond: radicals formed; enthalpy of homolysis (eV)
- C-H: FC(F)c1n[c]ns1 + hydrogen atom, [H]; 4.964
- C-F: fluorine atom, [F] + F[CH]c1ncns1; 4.564
- C-C: F[CH]F + [c]1ncns1; 4.494
- C-H: F[C](F)c1ncns1 + hydrogen atom, [H]; 4.067

## C=CC(CC#N)OC(C)=O

- C-C: [CH2]C(C=C)OC(C)=O + [C]#N; 5.266
- C-H: [CH]=CC(CC#N)OC(C)=O + hydrogen atom, [H]; 4.836
- C-H: C=[C]C(CC#N)OC(C)=O + hydrogen atom, [H]; 4.789
- C-O: C=CC([O])CC#N + acetyl radical, C[C]=O; 4.397
- C-C: vinyl radical, [CH]=C + CC(=O)O[CH]CC#N; 4.373
- C-H: [CH2]C(=O)OC(C=C)CC#N + hydrogen atom, [H]; 4.277
- C-C: C=CC(CC#N)O[C]=O + methyl radical, [CH3]; 4.146
- C-H: C=CC([CH]C#N)OC(C)=O + hydrogen atom, [H]; 4.110
- C-H: C=C[C](CC#N)OC(C)=O + hydrogen atom, [H]; 3.726
- C-O: C=C[CH]CC#N + CC([O])=O; 3.279
- C-C: C=C[CH]OC(C)=O + [CH2]C#N; 2.919

## CCCNC(=O)OCC(=O)OC

- N-H: CCC[N]C(=O)OCC(=O)OC + hydrogen atom, [H]; 4.667
- C-N: CCC[NH] + COC(=O)CO[C]=O; 4.507
- C-O: CCCN[C]=O + COC(=O)C[O]; 4.406
- C-H: [CH2]CCNC(=O)OCC(=O)OC + hydrogen atom, [H]; 4.398
- C-O: CCCNC(=O)OC[C]=O + methoxy radical, C[O]; 4.355
- C-H: C[CH]CNC(=O)OCC(=O)OC + hydrogen atom, [H]; 4.333
- C-H: [CH2]OC(=O)COC(=O)NCCC + hydrogen atom, [H]; 4.329
- C-N: [CH2]CC + COC(=O)COC([NH])=O; 4.220
- C-H: CC[CH]NC(=O)OCC(=O)OC + hydrogen atom, [H]; 4.097
- C-H: CCCNC(=O)O[CH]C(=O)OC + hydrogen atom, [H]; 4.012
- C-C: [CH2]OC(=O)NCCC + CO[C]=O; 3.956
- C-C: methyl radical, [CH3] + [CH2]CNC(=O)OCC(=O)OC; 3.927
- C-O: CCCNC(=O)OCC([O])=O + methyl radical, [CH3]; 3.878
- C-C: ethyl radical, [CH2]C + [CH2]NC(=O)OCC(=O)OC; 3.639
- C-O: CCCNC([O])=O + [CH2]C(=O)OC; 3.616